# Computed bond lengths and angles of CC1(Cc2ncccn2)COCOC1 (gas phase, atoms numbered as in the SMILES, hydrogens last)

| bond | length (Å) |
| --- | --- |
| C1-C2 | 1.524 |
| C2-C3 | 1.537 |
| C3-C4 | 1.499 |
| C4:N5 | 1.338 |
| N5:C6 | 1.334 |
| C6:C7 | 1.386 |
| C7:C8 | 1.386 |
| C8:N9 | 1.333 |
| C2-C10 | 1.531 |
| C10-O11 | 1.422 |
| O11-C12 | 1.396 |
| C12-O13 | 1.400 |
| O13-C14 | 1.417 |
| C14-C2 | 1.531 |
| N9:C4 | 1.340 |
| C1-H15 | 1.087 |
| C1-H16 | 1.090 |
| C1-H17 | 1.091 |
| C3-H18 | 1.091 |
| C3-H19 | 1.090 |
| C6-H20 | 1.082 |
| C7-H21 | 1.079 |
| C8-H22 | 1.083 |
| C10-H23 | 1.098 |
| C10-H24 | 1.087 |
| C12-H25 | 1.101 |
| C12-H26 | 1.085 |
| C14-H27 | 1.099 |
| C14-H28 | 1.089 |

| angle | value (degrees) |
| --- | --- |
| C1-C2-C3 | 111.5 |
| C1-C2-C10 | 110.5 |
| C1-C2-C14 | 110.0 |
| C3-C2-C10 | 111.1 |
| C3-C2-C14 | 107.0 |
| C10-C2-C14 | 106.4 |
| C2-C3-C4 | 113.9 |
| C3-C4-N5 | 117.3 |
| C3-C4-N9 | 116.9 |
| N5-C4-N9 | 125.8 |
| C4-N5-C6 | 116.5 |
| N5-C6-C7 | 122.5 |
| C6-C7-C8 | 116.3 |
| C7-C8-N9 | 122.4 |